Calculated tautomers (isolated molecules, 298.15 K, ±0.3 to 1 kcal/mol)

tautomer A,tautomer B,ΔH (A to B) (kcal/mol),ΔG (A to B) (kcal/mol)
CN(CP(C)C)C(=O)CC1CCC1,CN(CP(C)C)C(O)=CC1CCC1,24.1,24.6
CS(=O)(=O)C(O)C(=O)CO,CS(=O)(=O)C(=O)C(O)CO,7.0,6.3
CS(=O)(=O)C(O)C(=O)CO,CS(=O)(=O)C(O)C(O)C=O,2.7,2.3
CS(=O)(=O)C(O)C(=O)CO,CS(=O)(=O)C(O)=C(O)CO,10.1,9.7
CS(=O)(=O)C(O)C(=O)CO,CS(=O)(=O)C(O)C(O)=CO,6.8,6.5
C=Cc1noc(NC(=O)ON(c2n[nH]nc2SC)C(C)(C)C)n1,C=Cc1noc(N=C(O)ON(c2n[nH]nc2SC)C(C)(C)C)n1,6.5,8.1
C=Cc1noc(NC(=O)ON(c2n[nH]nc2SC)C(C)(C)C)n1,C=Cc1noc(N=C(O)ON(c2nn[nH]c2SC)C(C)(C)C)n1,9.3,10.1
C=Cc1noc(NC(=O)ON(c2n[nH]nc2SC)C(C)(C)C)n1,C=Cc1noc(N=C(O)ON(c2[nH]nnc2SC)C(C)(C)C)n1,10.9,11.8
C=Cc1noc(NC(=O)ON(c2n[nH]nc2SC)C(C)(C)C)n1,C=Cc1nc(=NC(=O)ON(c2[nH]nnc2SC)C(C)(C)C)o[nH]1,24.5,25.2
NC(=O)CC1CC1,N=C(O)CC1CC1,9.8,11.0
NC(=O)CC1CC1,NC(O)=CC1CC1,21.0,22.2
CC(=O)NC1CCC(C(C)C)C(NC(C)=O)C1,CC(=O)NC1CC(N=C(C)O)CCC1C(C)C,14.5,14.9
CC(=O)NC1CCC(C(C)C)C(NC(C)=O)C1,CC(O)=NC1CCC(C(C)C)C(N=C(C)O)C1,28.1,29.2
CC(=O)NC1CCC(C(C)C)C(NC(C)=O)C1,C=C(O)NC1CC(N=C(C)O)CCC1C(C)C,39.6,41.1
CC(=O)NC1CCC(C(C)C)C(NC(C)=O)C1,C=C(O)NC1CCC(C(C)C)C(N=C(C)O)C1,41.0,42.4
Oc1nc(C2CC2)c[nH]1,Oc1ncc(C2CC2)[nH]1,0.0,-0.1
Oc1nc(C2CC2)c[nH]1,O=c1[nH]cc(C2CC2)[nH]1,-9.2,-9.4
C#CCNC(=O)c1cccc(F)c1,C#CCN=C(O)c1cccc(F)c1,12.2,12.9
COC(=O)c1cc(S)cc(CN)c1,COC(=O)C1=CC(=S)CC(CN)=C1,24.1,24.1
CCC(=N)Cc1ccco1,CCC(N)=Cc1ccco1,-3.4,-3.2
CCC(=N)Cc1ccco1,CC=C(N)Cc1ccco1,1.5,1.0
COC(=O)CNC(=O)OCC(=O)O,COC(O)=CNC(=O)OCC(=O)O,24.3,25.0
COC(=O)CNC(=O)OCC(=O)O,COC(O)=CN=C(O)OCC(=O)O,41.0,41.5
COC(=O)CNC(=O)OCC(=O)O,COC(=O)CN=C(O)OCC(=O)O,18.3,20.1
COC(=O)CNC(=O)OCC(=O)O,COC(O)=CNC(=O)OC=C(O)O,48.6,48.9
C=CC1CC(=O)N(NC(C)=O)C1,C=CC1CC(=O)N(N=C(C)O)C1,3.3,4.5
C=CC1CC(=O)N(NC(C)=O)C1,C=CC1C=C(O)N(NC(C)=O)C1,24.8,25.2
C=CC1CC(=O)N(NC(C)=O)C1,C=CC1C=C(O)N(N=C(C)O)C1,29.7,30.5
C=CC1CC(=O)N(NC(C)=O)C1,C=CC1CC(=O)N(NC(=C)O)C1,23.4,24.6
NC(=O)CC(=O)CC=O,NC(=O)C=C(O)C=CO,1.4,1.8
NC(=O)CC(=O)CC=O,N=C(O)C=C(O)CC=O,11.9,12.8
NC(=O)CC(=O)CC=O,N=C(O)CC(=O)C=CO,8.4,9.6
NC(=O)CC(=O)CC=O,NC(=O)C=C(O)CC=O,-2.2,-1.9